Distorted molecules, calculated positions (nm) and forces (kJ/mol/nm, ±9). Atoms in the order of the SMILES, hydrogens last

# O=C1[C@H](CCO)CC[C@@H]1C1CCC1

Energy above the relaxed shape: 229.8 kJ/mol

31
positions, forces
O 0.1630 -0.1366 0.0825 -2813 -119 -115
C 0.0433 -0.1017 0.0896 3690 3086 982
C -0.0815 -0.1732 0.0705 624 -3813 -1309
C -0.0984 -0.2089 -0.0807 -2028 2289 -443
C 0.0213 -0.2601 -0.1472 -2061 -5143 -1085
O 0.0820 -0.3672 -0.0756 -743 -337 -812
C -0.1898 -0.0913 0.1203 -104 3101 2174
C -0.1352 0.0579 0.0952 -3234 576 760
C 0.0080 0.0540 0.1259 557 -1986 -5123
C 0.0973 0.1486 0.0457 1474 299 1129
C 0.0678 0.3052 0.0464 2208 -2951 -2342
C 0.1183 0.3020 -0.1054 4454 -59 4764
C 0.1020 0.1568 -0.1058 -1701 -4139 -2084
H -0.0709 -0.2733 0.1200 -158 754 -265
H -0.1840 -0.2769 -0.0862 299 -118 0
H -0.1337 -0.1161 -0.1423 546 -1193 1149
H -0.0042 -0.3137 -0.2415 -345 774 310
H 0.0887 -0.1929 -0.1739 2887 3208 -719
H 0.1298 -0.3194 -0.0122 1453 510 1806
H -0.2876 -0.1075 0.0837 -806 -263 -926
H -0.2030 -0.0996 0.2299 322 -130 -327
H -0.1920 0.1358 0.1576 666 -1187 -670
H -0.1569 0.0874 -0.0078 232 -161 -34
H 0.0277 0.0652 0.2224 770 461 4153
H 0.2014 0.1245 0.0811 -749 558 -259
H 0.1162 0.3608 0.1188 726 1289 1164
H -0.0325 0.3118 0.0427 -3391 758 337
H 0.2287 0.3307 -0.0979 -1234 -407 -394
H 0.0756 0.3623 -0.1700 -2199 2554 -3104
H -0.0046 0.1285 -0.1503 1966 426 668
H 0.1796 0.0858 -0.1559 -1303 1364 614

# CN(CCCl)C(=O)C[N+](=O)[O-]

Energy above the relaxed shape: 292.6 kJ/mol

20
positions, forces
C -0.0479 -0.0338 -0.1393 -2777 1995 -799
N 0.0451 -0.0081 -0.0343 2202 616 -586
C 0.1456 0.0983 -0.0527 -908 1269 -98
C 0.0884 0.2278 0.0070 -1139 -2536 3715
Cl 0.1998 0.3577 -0.0064 383 782 -141
C 0.0551 -0.0754 0.0805 -7095 -1763 -5363
O 0.1218 -0.0575 0.1696 5567 1420 6050
C -0.0560 -0.1827 0.0925 485 -5720 1239
N -0.1954 -0.1561 0.0957 151 10578 480
O -0.2862 -0.2174 0.0662 -3690 -6606 -1680
O -0.2229 -0.0302 0.1173 1947 -1124 636
H 0.0043 -0.0063 -0.2324 -437 -489 176
H -0.0909 -0.1392 -0.1453 699 1534 201
H -0.1428 0.0509 -0.1301 2229 -2509 -280
H 0.2412 0.0791 -0.0026 -392 -368 -253
H 0.1592 0.1246 -0.1571 246 -751 -328
H 0.0692 0.1966 0.1219 648 1136 -2188
H -0.0131 0.2490 -0.0251 191 360 -620
H -0.0599 -0.2764 0.0153 982 1932 1840
H -0.0495 -0.2230 0.2025 708 243 -2003